**Effects of one substituent, computed (gas phase, 298.15 K, machine-learned potential, ±0.02 eV)**

**Bond dissociation enthalpy**

substituent: molecule; product; bond dissociation enthalpy (eV)
- isopropenyl: C=C(C)CC(N=O)P(C)C; C=C(C)[CH]C(N=O)P(C)C + [H]; 3.733
- 4-cyanophenyl: CP(C)C(Cc1ccc(C#N)cc1)N=O; CP(C)C([CH]c1ccc(C#N)cc1)N=O + [H]; 3.798
- dimethylamino: CN(C)CC(N=O)P(C)C; CN(C)[CH]C(N=O)P(C)C + [H]; 3.989
- methoxy: COCC(N=O)P(C)C; CO[CH]C(N=O)P(C)C + [H]; 4.064
- propargyl: C#CCCC(N=O)P(C)C; C#CC[CH]C(N=O)P(C)C + [H]; 4.276
- fluoro: CP(C)C(CF)N=O; CP(C)C([CH]F)N=O + [H]; 4.314
- difluoromethyl: CP(C)C(CC(F)F)N=O; CP(C)C([CH]C(F)F)N=O + [H]; 4.339
- H: CC(N=O)P(C)C; [CH2]C(N=O)P(C)C + [H]; 4.355

substituent: molecule; product; bond dissociation enthalpy (eV)
- dimethylamino: CC(=O)Oc1cc(N(C)C)n[nH]1; CC(=O)OC1=CC(N(C)C)=N[N]1 + [H]; 3.740
- phenyl: CC(=O)Oc1cc(-c2ccccc2)n[nH]1; CC(=O)OC1=CC(c2ccccc2)=N[N]1 + [H]; 4.183
- tert-butyl: CC(=O)Oc1cc(C(C)(C)C)n[nH]1; CC(=O)OC1=CC(C(C)(C)C)=N[N]1 + [H]; 4.296
- trifluoromethoxy: CC(=O)Oc1cc(OC(F)(F)F)n[nH]1; CC(=O)OC1=CC(OC(F)(F)F)=N[N]1 + [H]; 4.306
- isopropyl: CC(=O)Oc1cc(C(C)C)n[nH]1; CC(=O)OC1=CC(C(C)C)=N[N]1 + [H]; 4.315
- chloro: CC(=O)Oc1cc(Cl)n[nH]1; CC(=O)OC1=CC(Cl)=N[N]1 + [H]; 4.334
- fluoro: CC(=O)Oc1cc(F)n[nH]1; CC(=O)OC1=CC(F)=N[N]1 + [H]; 4.347
- benzyl: CC(=O)Oc1cc(Cc2ccccc2)n[nH]1; CC(=O)OC1=CC(Cc2ccccc2)=N[N]1 + [H]; 4.360
- H: CC(=O)Oc1ccn[nH]1; CC(=O)OC1=CC=N[N]1 + [H]; 4.435
- methoxycarbonyl: COC(=O)c1cc(OC(C)=O)[nH]n1; COC(=O)C1=N[N]C(OC(C)=O)=C1 + [H]; 4.497
- methylsulfonyl: CC(=O)Oc1cc(S(C)(=O)=O)n[nH]1; CC(=O)OC1=CC(S(C)(=O)=O)=N[N]1 + [H]; 4.514
- trifluoromethyl: CC(=O)Oc1cc(C(F)(F)F)n[nH]1; CC(=O)OC1=CC(C(F)(F)F)=N[N]1 + [H]; 4.516
- nitro: CC(=O)Oc1cc([N+](=O)[O-])n[nH]1; CC(=O)OC1=CC([N+](=O)[O-])=N[N]1 + [H]; 4.577

**Deprotonation enthalpy**

substituent: molecule; product; deprotonation enthalpy (eV)
- carboxymethyl: CS(=O)CCC(=O)O; [CH2-]S(=O)CCC(=O)O; 15.336
- carboxy: CS(=O)CC(=O)O; [CH2-]S(=O)CC(=O)O; 15.372
- 4-nitrophenyl: CS(=O)Cc1ccc([N+](=O)[O-])cc1; [CH2-]S(=O)Cc1ccc([N+](=O)[O-])cc1; 15.713
- cyanomethyl: CS(=O)CCC#N; [CH2-]S(=O)CCC#N; 15.748
- 4-cyanophenyl: CS(=O)Cc1ccc(C#N)cc1; [CH2-]S(=O)Cc1ccc(C#N)cc1; 15.752
- trifluoromethoxy: CS(=O)COC(F)(F)F; [CH2-]S(=O)COC(F)(F)F; 15.765
- carbamoyl: CS(=O)CC(N)=O; [CH2-]S(=O)CC(N)=O; 15.789
- acetamido: CC(=O)NCS(C)=O; [CH2-]S(=O)CNC(C)=O; 15.830
- formyl: CS(=O)CC=O; [CH2-]S(=O)CC=O; 15.849
- hydroxy: CS(=O)CO; [CH2-]S(=O)CO; 15.862
- hydroxymethyl: CS(=O)CCO; [CH2-]S(=O)CCO; 15.870
- trifluoromethyl: CS(=O)CC(F)(F)F; [CH2-]S(=O)CC(F)(F)F; 15.876
- acetoxy: CC(=O)OCS(C)=O; [CH2-]S(=O)COC(C)=O; 15.894
- 4-pyridyl: CS(=O)Cc1ccncc1; [CH2-]S(=O)Cc1ccncc1; 15.923
- chloro: CS(=O)CCl; [CH2-]S(=O)CCl; 15.925
- 2-hydroxyethyl: CS(=O)CCCO; [CH2-]S(=O)CCCO; 15.933
- fluoro: CS(=O)CF; [CH2-]S(=O)CF; 15.938
- mercapto: CS(=O)CS; [CH2-]S(=O)CS; 15.946
- 4-chlorophenyl: CS(=O)Cc1ccc(Cl)cc1; [CH2-]S(=O)Cc1ccc(Cl)cc1; 15.976
- methoxycarbonyl: COC(=O)CS(C)=O; [CH2-]S(=O)CC(=O)OC; 16.019
- fluoromethyl: CS(=O)CCF; [CH2-]S(=O)CCF; 16.020
- 4-fluorophenyl: CS(=O)Cc1ccc(F)cc1; [CH2-]S(=O)Cc1ccc(F)cc1; 16.028
- methylthio: CSCS(C)=O; [CH2-]S(=O)CSC; 16.055
- 2-thienyl: CS(=O)Cc1cccs1; [CH2-]S(=O)Cc1cccs1; 16.064
- 2-oxopropyl: CC(=O)CCS(C)=O; [CH2-]S(=O)CCC(C)=O; 16.071
- amino: CS(=O)CN; [CH2-]S(=O)CN; 16.079
- methoxy: COCS(C)=O; [CH2-]S(=O)COC; 16.090
- benzyl: CS(=O)CCc1ccccc1; [CH2-]S(=O)CCc1ccccc1; 16.119
- aminomethyl: CS(=O)CCN; [CH2-]S(=O)CCN; 16.124
- phenyl: CS(=O)Cc1ccccc1; [CH2-]S(=O)Cc1ccccc1; 16.141
- allyl: C=CCCS(C)=O; C=CCCS([CH2-])=O; 16.170
- 4-methylphenyl: Cc1ccc(CS(C)=O)cc1; [CH2-]S(=O)Cc1ccc(C)cc1; 16.172
- vinyl: C=CCS(C)=O; C=CCS([CH2-])=O; 16.175
- trimethylsilyl: CS(=O)C[Si](C)(C)C; [CH2-]S(=O)C[Si](C)(C)C; 16.191
- isopropenyl: C=C(C)CS(C)=O; C=C(C)CS([CH2-])=O; 16.200
- methoxymethyl: COCCS(C)=O; [CH2-]S(=O)CCOC; 16.207
- isopropyl: CC(C)CS(C)=O; [CH2-]S(=O)CC(C)C; 16.226
- cyclobutyl: CS(=O)CC1CCC1; [CH2-]S(=O)CC1CCC1; 16.228
- propynyl: CC#CCS(C)=O; [CH2-]S(=O)CC#CC; 16.232
- methyl: CCS(C)=O; [CH2-]S(=O)CC; 16.273